**Reaction energies, calculated (isolated molecules, 298.15 K, from a machine-learned potential, ±3 kJ/mol)**

reaction	type	reaction enthalpy (kJ/mol)	Gibbs energy of reaction (kJ/mol)
CCC(CS(C)=O)S(C)(=O)=O + O (water) = CCC(CSC)S(C)(=O)=O + OO (hydrogen peroxide)	reverse of the oxidation of the sulfur atom with hydrogen peroxide	218.8	211.5
CC (ethane) + CSCC(C)S(C)(=O)=O = CCC(CSC)S(C)(=O)=O + C (methane)	reverse of the exchange of groups with methane	-7.0	-1.6
CCC (propane) + CSCCS(C)(=O)=O = CCC(CSC)S(C)(=O)=O + C (methane)	reverse of the exchange of groups with methane	-17.4	-6.6
CCC(CSCCl)S(C)(=O)=O + Cl (hydrogen chloride) = CCC(CSC)S(C)(=O)=O + ClCl (chlorine)	reverse of the chlorination of a saturated carbon	114.2	110.4
CSCC(C(C)Cl)S(C)(=O)=O + Cl (hydrogen chloride) = CCC(CSC)S(C)(=O)=O + ClCl (chlorine)	reverse of the chlorination of a saturated carbon	126.9	123.4
CC=CCCF + O (water) = CCC(O)CCF	reverse of the loss of water	-44.4	3.8
CC(Cl)C(O)CCF + Cl (hydrogen chloride) = CCC(O)CCF + ClCl (chlorine)	reverse of the chlorination of a saturated carbon	134.5	128.6
CCCF + CCCO (1-propanol) = CCC(O)CCF + C (methane)	reverse of the exchange of groups with methane	-29.9	-20.7
CCC=CCF + O (water) = CCC(O)CCF	reverse of the loss of water	-50.1	-3.3
CCC(=O)CCF + [H][H] (hydrogen) = CCC(O)CCF	reverse of the loss of hydrogen from the alcohol	-60.1	-20.8
CCC(O)(Cl)CCF + Cl (hydrogen chloride) = CCC(O)CCF + ClCl (chlorine)	reverse of the chlorination of a saturated carbon	150.4	143.8
CC (ethane) + CC(O)CCF = CCC(O)CCF + C (methane)	reverse of the exchange of groups with methane	-10.6	-8.9
CCCC(C#N)CCC(C)=NC + O (water) = CCCC(C#N)CCC(C)=O + CN (methylamine)	reverse of the imine formation with methylamine	-3.5	-11.6
CCCC(C#N)CCC(C)=NO + O (water) = CCCC(C#N)CCC(C)=O + NO (hydroxylamine)	reverse of the oxime formation	39.6	30.4
CCCC(C#N)CCC(C)O = CCCC(C#N)CCC(C)=O + [H][H] (hydrogen)	reverse of the hydrogenation of the C=O bond	46.9	10.4
CCCC(C#N)CCC(C)(O)OC = CCCC(C#N)CCC(C)=O + CO (methanol)	reverse of the addition of methanol to the carbonyl group	27.3	-30.5
CCCC(C#N)CCC(C)(O)O = CCCC(C#N)CCC(C)=O + O (water)	reverse of the hydration of the carbonyl group	14.3	-35.9
CCCC(C#N)CCC(C)(O)C#N = CCCC(C#N)CCC(C)=O + C#N (hydrogen cyanide)	reverse of the addition of hydrogen cyanide to the carbonyl group	34.2	-15.0
CC (ethane) + CCCC(C#N)CCC=O = CCCC(C#N)CCC(C)=O + C (methane)	reverse of the exchange of groups with methane	-46.8	-44.8
CC(C)=O (acetone) + CCCC(C#N)CC = CCCC(C#N)CCC(C)=O + C (methane)	reverse of the exchange of groups with methane	-16.4	-5.2